Calculated reaction thermochemistry (isolated molecules, 298.15 K, machine-learned potential, ±0.03 eV)

| reaction | reaction enthalpy (eV) | Gibbs energy of reaction (eV) | log10 K |
| --- | --- | --- | --- |
| Nc1ccc[nH]1 + O[N+](=O)[O-] (nitric acid) → Nc1cc([N+](=O)[O-])c[nH]1 + O (water) | -1.376 | -1.316 | 22.2 |
| Nc1ccc[nH]1 + ClCl (chlorine) → Nc1[nH]ccc1Cl + Cl (hydrogen chloride) | -1.235 | -1.216 | 20.6 |
| Nc1ccc[nH]1 + O[N+](=O)[O-] (nitric acid) → Nc1ccc([N+](=O)[O-])[nH]1 + O (water) | -1.422 | -1.337 | 22.6 |
| Nc1ccc[nH]1 + ClCl (chlorine) → Nc1cc(Cl)c[nH]1 + Cl (hydrogen chloride) | -1.195 | -1.180 | 19.9 |
| CSCC(=O)OCC=O + CO (methanol) → COC(O)COC(=O)CSC | -0.638 | -0.055 | 0.9 |
| CSCC(=O)OCC=O + C (methane) → CC=O (acetaldehyde) + COC(=O)CSC | 0.079 | -0.028 | 0.5 |
| CSCC(=O)OCC=O + O (water) → CSCC(=O)O + O=CCO | 0.049 | -0.008 | 0.1 |
| CSCC(=O)OCC=O + [H][H] (hydrogen) → CSCC(=O)OCCO | -0.872 | -0.475 | 8.0 |
| CSCC(=O)OCC=O + OO (hydrogen peroxide) → CSCC(=O)OCC(=O)O + O (water) | -3.823 | -3.756 | 63.5 |
| CSCC(=O)OCC=O + CN (methylamine) → CN=CCOC(=O)CSC + O (water) | -0.244 | -0.192 | 3.2 |
| CSCC(=O)OCC=O + C (methane) → C=O (formaldehyde) + CCOC(=O)CSC | 0.308 | 0.255 | -4.3 |
| CSCC(=O)OCC=O + C#N (hydrogen cyanide) → CSCC(=O)OCC(O)C#N | -0.663 | -0.152 | 2.6 |
| CC(=O)OCC(=O)F + ClCl (chlorine) → CC(=O)OC(Cl)C(=O)F + Cl (hydrogen chloride) | -1.007 | -0.982 | 16.6 |
| CC(=O)OCC(=O)F + C (methane) → CC (ethane) + O=COCC(=O)F | 0.468 | 0.462 | -7.8 |
| CC(=O)OCC(=O)F + C (methane) → CC(=O)F + COC(C)=O (methyl acetate) | 0.021 | -0.088 | 1.5 |
| CC(=O)OCC(=O)F + ClCl (chlorine) → O=C(F)COC(=O)CCl + Cl (hydrogen chloride) | -0.961 | -0.921 | 15.6 |
| CC(=O)OCC(=O)F + O (water) → CC(=O)O (acetic acid) + O=C(F)CO | 0.080 | 0.013 | -0.2 |
| Cc1nccc(F)n1 + ClCl (chlorine) → Fc1ccnc(CCl)n1 + Cl (hydrogen chloride) | -1.065 | -1.024 | 17.3 |
| Cc1nccc(F)n1 + ClCl (chlorine) → Cc1nc(F)cc(Cl)n1 + Cl (hydrogen chloride) | -1.303 | -1.282 | 21.7 |
| Cc1nccc(F)n1 + ClCl (chlorine) → Cc1ncc(Cl)c(F)n1 + Cl (hydrogen chloride) | -1.087 | -1.068 | 18.1 |
| Cc1nccc(F)n1 + O[N+](=O)[O-] (nitric acid) → Cc1ncc([N+](=O)[O-])c(F)n1 + O (water) | -0.885 | -0.833 | 14.1 |
| Cc1nccc(F)n1 + O[N+](=O)[O-] (nitric acid) → Cc1nc(F)cc([N+](=O)[O-])n1 + O (water) | -1.109 | -1.053 | 17.8 |
| CC(=O)C1CCN(N)C1 + ClCl (chlorine) → CC(=O)C1CN(N)CC1Cl + Cl (hydrogen chloride) | -1.288 | -1.230 | 20.8 |
| CC(=O)C1CCN(N)C1 + C#N (hydrogen cyanide) → CC(O)(C#N)C1CCN(N)C1 | -0.608 | -0.060 | 1.0 |
| CC(=O)C1CCN(N)C1 + ClCl (chlorine) → CC(=O)C1CC(Cl)N(N)C1 + Cl (hydrogen chloride) | -1.586 | -1.552 | 26.2 |
| CC(=O)C1CCN(N)C1 + [H][H] (hydrogen) → CC(O)C1CCN(N)C1 | -0.662 | -0.234 | 4.0 |
| CC(=O)C1CCN(N)C1 + O (water) → CC(O)(O)C1CCN(N)C1 | -0.356 | 0.204 | -3.5 |
| CC(=O)C1CCN(N)C1 + CO (methanol) → COC(C)(O)C1CCN(N)C1 | -0.501 | 0.128 | -2.2 |
| CC(=O)C1CCN(N)C1 + C (methane) → CC1CCN(N)C1 + CC=O (acetaldehyde) | 0.416 | 0.332 | -5.6 |
| CC(=O)C1CCN(N)C1 + CN (methylamine) → CN=C(C)C1CCN(N)C1 + O (water) | 0.004 | 0.052 | -0.9 |
| C=CCC(COC)=NO + O (water) → COCC(CCCO)=NO | -0.473 | 0.060 | -1.0 |
| C=CCC(COC)=NO + C (methane) → C=CCC (1-butene) + COCC=NO | 0.337 | 0.235 | -4.0 |
| C=CCC(COC)=NO + C=CC=C (1,3-butadiene) → COCC(CC1CC=CCC1)=NO | -1.721 | -1.061 | 17.9 |
| C=CCC(COC)=NO + BrBr (bromine) → COCC(CC(Br)CBr)=NO | -1.284 | -0.757 | 12.8 |
| C=CCC(COC)=NO + [H][H] (hydrogen) → CCCC(COC)=NO | -1.313 | -0.940 | 15.9 |
| C=CCC(COC)=NO + Br (hydrogen bromide) → COCC(CC(C)Br)=NO | -0.861 | -0.367 | 6.2 |
| C=CCC(COC)=NO + C (methane) → C=CCC=NO + CCOC | 0.264 | 0.162 | -2.7 |
| C=CCC(COC)=NO + ClCl (chlorine) → C=CCC(=NO)C(Cl)OC + Cl (hydrogen chloride) | -1.404 | -1.371 | 23.2 |
| NCc1cccs1 (2-aminomethylthiophene) + ClCl (chlorine) → NC(Cl)c1cccs1 + Cl (hydrogen chloride) | -1.426 | -1.388 | 23.5 |
| NCc1cccs1 (2-aminomethylthiophene) + ClCl (chlorine) → NCc1ccc(Cl)s1 + Cl (hydrogen chloride) | -1.102 | -1.086 | 18.4 |
| NCc1cccs1 (2-aminomethylthiophene) + O[N+](=O)[O-] (nitric acid) → NCc1ccc([N+](=O)[O-])s1 + O (water) | -1.159 | -1.101 | 18.6 |
| NCc1cccs1 (2-aminomethylthiophene) + O[N+](=O)[O-] (nitric acid) → NCc1sccc1[N+](=O)[O-] + O (water) | -1.301 | -1.210 | 20.5 |
| NCc1cccs1 (2-aminomethylthiophene) + C (methane) → CN (methylamine) + Cc1cccs1 (2-methylthiophene) | 0.177 | 0.089 | -1.5 |
| NCc1cccs1 (2-aminomethylthiophene) + ClCl (chlorine) → NCc1sccc1Cl + Cl (hydrogen chloride) | -1.250 | -1.224 | 20.7 |
| CC(N)(C#N)CC#N + ClCl (chlorine) → N#CCC(N)(C#N)CCl + Cl (hydrogen chloride) | -1.120 | -1.092 | 18.5 |
| CC(N)(C#N)CC#N + C (methane) → CC#N (acetonitrile) + CC(C)(N)C#N | -0.067 | -0.117 | 2.0 |
| CC(N)(C#N)CC#N + O (water) → CC(N)(CC#N)C(N)=O | -1.046 | -0.544 | 9.2 |
| CC(N)(C#N)CC#N + ClCl (chlorine) → CC(N)(C#N)C(Cl)C#N + Cl (hydrogen chloride) | -0.989 | -0.957 | 16.2 |
| CC(N)(C#N)CC#N + O (water) → CC(N)(C#N)CC(N)=O | -0.875 | -0.371 | 6.3 |